Heats of reaction, computed (gas phase, 298.15 K, ±2 kJ/mol)

reaction: type | ΔH (kJ/mol)
- OCC1COCC1Cl ⇌ OCC1=CCOC1 + hydrogen chloride, Cl: loss of hydrogen chloride | 61.1
- OCC1COCC1Cl + methane, C ⇌ CC1COCC1Cl + methanol, CO: exchange of groups with methane | 26.3
- OCC1COCC1Cl + water, O ⇌ OCC1COCC1O + hydrogen chloride, Cl: exchange of chlorine for hydroxyl | 20.4
- OCC1COCC1Cl + chlorine, ClCl ⇌ OCC1COC(Cl)C1Cl + hydrogen chloride, Cl: chlorination of a saturated carbon | -140.2